A distorted molecule: calculated positions (Å), relaxed positions (Å), forces (eV/Å, ±0.009) and work on the way back, half of force times distance (eV); atoms in the order of the SMILES, hydrogens last

CC(=O)O/C=C/OCc1ccc(C(F)(F)F)cc1:

atom x y z x0 y0 z0 Fx Fy Fz work
C1 -3.707 2.051 -2.596 -3.693 1.980 -2.485 0.749 -6.545 4.210 0.471
C2 -2.277 1.603 -2.186 -2.292 1.541 -2.190 -5.598 -4.770 -1.941 0.194
O3 -1.333 2.207 -2.051 -1.346 2.263 -2.018 5.033 4.559 1.015 0.112
O4 -2.217 0.197 -2.127 -2.225 0.188 -2.133 -1.782 0.764 -0.246 0.004
C5 -1.012 -0.322 -1.864 -0.981 -0.350 -1.834 3.560 -0.990 0.645 0.079
C6 -0.818 -1.669 -1.900 -0.871 -1.678 -1.860 -1.368 1.097 0.197 0.035
O7 0.259 -2.429 -1.614 0.249 -2.402 -1.609 0.390 0.655 -0.575 0.005
C8 1.433 -1.669 -1.361 1.424 -1.660 -1.323 -1.181 -1.990 2.539 0.045
C9 1.347 -1.100 0.036 1.403 -1.018 0.041 2.487 3.666 -1.976 0.215
C10 0.861 -1.776 1.075 0.879 -1.712 1.130 -0.813 0.338 3.682 0.105
C11 0.845 -1.200 2.380 0.883 -1.140 2.393 1.886 3.251 -2.089 0.120
C12 1.398 0.147 2.585 1.417 0.132 2.573 -0.735 -2.142 -0.102 0.010
C13 1.425 0.743 4.004 1.461 0.732 3.946 2.641 0.175 -4.087 0.165
F14 1.409 2.082 3.916 1.419 2.067 3.914 0.124 0.072 0.517 0.000
F15 2.602 0.380 4.582 2.586 0.396 4.597 -0.839 0.306 0.479 0.013
F16 0.422 0.354 4.660 0.440 0.318 4.705 -2.034 -0.892 2.468 0.053
C17 1.942 0.842 1.510 1.945 0.832 1.496 -0.059 -0.487 -1.515 0.013
C18 1.908 0.222 0.225 1.932 0.254 0.233 -0.368 -0.602 0.466 -0.012
H19 -4.381 1.640 -1.746 -4.341 1.693 -1.659 1.047 0.881 -0.964 0.002
H20 -4.085 1.466 -3.376 -4.058 1.484 -3.381 -0.134 -0.026 -1.796 0.002
H21 -3.683 3.014 -2.530 -3.712 3.056 -2.612 -0.479 5.683 -0.609 0.151
H22 -0.166 0.395 -1.636 -0.214 0.362 -1.590 -1.365 -0.890 -0.313 0.040
H23 -1.653 -2.306 -2.069 -1.715 -2.309 -2.099 -0.634 -0.282 -0.276 0.024
H24 1.599 -0.948 -2.074 1.588 -0.906 -2.098 0.243 1.784 -1.732 0.057
H25 2.194 -2.408 -1.407 2.230 -2.389 -1.379 0.933 -0.458 -0.027 0.012
H26 0.414 -2.716 0.953 0.455 -2.695 0.980 -0.431 -1.222 -0.220 -0.025
H27 0.453 -1.676 3.208 0.469 -1.674 3.236 -0.796 -1.114 1.368 0.012
H28 2.356 1.853 1.614 2.343 1.826 1.637 -0.233 -0.573 0.043 0.010
H29 2.292 0.740 -0.678 2.322 0.807 -0.612 -0.241 -0.246 0.839 0.016

Sum of the work: 1.928 eV. Energy above the relaxed shape: 1.924 eV